## Calculated reaction energies (gas phase, 298.15 K, from a machine-learned potential, ±0.7 kcal/mol)

reaction                                                                    type                                             heat of reaction (kcal/mol)
C#CCOC(=O)CS(C)(=O)=O + [H][H] -> C=CCOC(=O)CS(C)(=O)=O                     hydrogenation of the C#C bond to C=C             -44.2
C#CCOC(=O)CS(C)(=O)=O + O -> C#CCO + CS(=O)(=O)CC(=O)O                      hydrolysis of the C(=O)-O bond                   3.7
C#CCOC(=O)C[N+](=O)[O-] + C -> C#C + CCOC(=O)C[N+](=O)[O-]                  exchange of groups with methane                  1.4
C#CCOC(=O)C[N+](=O)[O-] + ClCl -> C#CCOC(=O)C(Cl)[N+](=O)[O-] + Cl          chlorination of a saturated carbon               -20.6
C#CCOC(=O)Cc1ccccc1 + O[N+](=O)[O-] -> C#CCOC(=O)Cc1ccccc1[N+](=O)[O-] + O  nitration of the aromatic ring with nitric acid  -29.2
C#CCOC(=O)Cc1ccccc1 + O -> C#CCO + O=C(O)Cc1ccccc1                          hydrolysis of the C(=O)-O bond                   3.5
C=C(C)CC(=O)OCC + Cl -> CCOC(=O)CC(C)CCl                                    addition of hydrogen chloride to the C=C bond    -14.9
C=C(C)CC(=O)OCC + C -> C=C(C)CC + CCOC=O                                    exchange of groups with methane                  8.5
C=C(C)CC(=O)OCCF + Cl -> CC(CCl)CC(=O)OCCF                                  addition of hydrogen chloride to the C=C bond    -14.4
C=C(C)CC(=O)OCCF + ClCl -> C=C(C)CC(=O)OC(Cl)CF + Cl                        chlorination of a saturated carbon               -29.6
C=C(C)COC(=O)CC#CC + ClCl -> C=C(C)COC(=O)C(Cl)C#CC + Cl                    chlorination of a saturated carbon               -23.5
C=C(C)COC(=O)CC#CC + C -> C=C(C)C + CC#CCC(=O)OC                            exchange of groups with methane                  3.8